Bond strengths (computed, gas phase, 298.15 K, ±0.5 kcal/mol):

C#CCC(C=O)CF

bond: radicals formed, bond dissociation enthalpy (kcal/mol)
C-H: [C]#CCC(C=O)CF + [H] (hydrogen atom), 133.6
C-C: [C]#C + [CH2]C(C=O)CF, 125.2
C-F: C#CCC([CH2])C=O + [F] (fluorine atom), 111.9
C-H: C#CCC([CH]F)C=O + [H] (hydrogen atom), 100.1
C-H: C#CC[C](C=O)CF + [H] (hydrogen atom), 90.3
C-H: C#C[CH]C(C=O)CF + [H] (hydrogen atom), 89.7
C-H: C#CCC([C]=O)CF + [H] (hydrogen atom), 89.2
C-C: C#CC[CH]CF + [CH]=O (formyl radical), 82.8
C-C: C#CC[CH]C=O + [CH2]F, 82.0
C-C: C#C[CH2] + O=C[CH]CF, 70.0

O=C1OCCC1Cl

C-H: O=C1OC[CH]C1Cl + [H] (hydrogen atom), 98.8
C-H: O=C1O[CH]CC1Cl + [H] (hydrogen atom), 98.4
C-H: O=C1OCC[C]1Cl + [H] (hydrogen atom), 91.1
C-Cl: O=C1[CH]CCO1 + [Cl] (chlorine atom), 76.1

CC1CC(=O)N(CO)C1

O-H: CC1CC(=O)N(C[O])C1 + [H] (hydrogen atom), 106.8
C-H: [CH2]C1CC(=O)N(CO)C1 + [H] (hydrogen atom), 101.8
C-H: C[C]1CC(=O)N(CO)C1 + [H] (hydrogen atom), 96.4
C-N: CC1C[N]C(=O)C1 + [CH2]O, 96.3
C-H: CC1[CH]C(=O)N(CO)C1 + [H] (hydrogen atom), 95.3
C-H: CC1[CH]N(CO)C(=O)C1 + [H] (hydrogen atom), 93.7
C-H: CC1CC(=O)N([CH]O)C1 + [H] (hydrogen atom), 91.3
C-O: [CH2]N1CC(C)CC1=O + [OH] (hydroxyl radical), 91.2
C-C: [CH3] (methyl radical) + O=C1C[CH]CN1CO, 88.4

NCN1CC(N)CC1=O

N-H: [NH]CN1CC(N)CC1=O + [H] (hydrogen atom), 101.2
N-H: [NH]C1CC(=O)N(CN)C1 + [H] (hydrogen atom), 101.1
C-H: NCN1CC(N)[CH]C1=O + [H] (hydrogen atom), 95.6
C-H: N[CH]N1CC(N)CC1=O + [H] (hydrogen atom), 92.6
C-H: NCN1[CH]C(N)CC1=O + [H] (hydrogen atom), 92.3
C-H: NCN1C[C](N)CC1=O + [H] (hydrogen atom), 91.4
C-N: [CH2]N + NC1C[N]C(=O)C1, 90.4
C-N: NCN1C[CH]CC1=O + [NH2] (amino radical), 84.9
C-N: [NH2] (amino radical) + [CH2]N1CC(N)CC1=O, 81.2